# Reaction energies (computed, gas phase, 298.15 K, machine-learned potential, ±2 kJ/mol)

reaction	ΔH (kJ/mol)	ΔG (kJ/mol)	log10 K
CCCC(C)F = CC(F)C1CC1 + hydrogen, [H][H]	152	120	-21.0
propane, CCC + CCC(O)C#N = CC(C)CC(O)C#N + methane, C	-17	-9	1.5
OCc1ccoc1F = O=Cc1ccoc1F + hydrogen, [H][H]	59	25	-4.4
CC(Cl)C(=O)OCS(C)=O = C=CC(=O)OCS(C)=O + hydrogen chloride, Cl	54	9	-1.6
acetic acid, CC(=O)O + NN1CCCO1 = CC(=O)NN1CCCO1 + water, O	-6	0	0.0
OC([SiH3])=CS + water, O = OC(O)([SiH3])CS	-58	-9	1.6